Bond strengths (computed, gas phase, 298.15 K, ±0.6 kcal/mol)

**C=CC(C=C)NC(=O)c1ccccc1**

bond	radicals formed	bond dissociation enthalpy (kcal/mol)
C-H	C=CC(C=C)NC(=O)c1cc[c]cc1 + hydrogen atom, [H]	112.9
C-H	C=CC(C=C)NC(=O)c1c[c]ccc1 + hydrogen atom, [H]	112.8
C-H	[CH]=CC(C=C)NC(=O)c1ccccc1 + hydrogen atom, [H]	111.3
C-H	C=CC(C=C)NC(=O)c1[c]cccc1 + hydrogen atom, [H]	110.7
C-H	C=[C]C(C=C)NC(=O)c1ccccc1 + hydrogen atom, [H]	108.8
N-H	C=CC(C=C)[N]C(=O)c1ccccc1 + hydrogen atom, [H]	106.4
C-C	C=CC(C=C)N[C]=O + phenyl radical, [c]1ccccc1	101.0
C-N	C=CC([NH])C=C + O=[C]c1ccccc1	96.7
C-C	vinyl radical, [CH]=C + C=C[CH]NC(=O)c1ccccc1	79.3
C-H	C=C[C](C=C)NC(=O)c1ccccc1 + hydrogen atom, [H]	75.2
C-N	C=C[CH]C=C + [NH]C(=O)c1ccccc1	69.4

**COC(=O)CCCCCBr**

bond	radicals formed	bond dissociation enthalpy (kcal/mol)
C-O	methoxy radical, C[O] + O=[C]CCCCCBr	100.4
C-H	COC(=O)C[CH]CCCBr + hydrogen atom, [H]	99.9
C-H	COC(=O)CC[CH]CCBr + hydrogen atom, [H]	99.7
C-H	[CH2]OC(=O)CCCCCBr + hydrogen atom, [H]	99.4
C-H	COC(=O)CCCC[CH]Br + hydrogen atom, [H]	98.5
C-H	COC(=O)CCC[CH]CBr + hydrogen atom, [H]	96.0
C-H	COC(=O)[CH]CCCCBr + hydrogen atom, [H]	94.3
C-C	CO[C]=O + [CH2]CCCCBr	94.1
C-C	[CH2]CCCC(=O)OC + [CH2]Br	89.9
C-C	[CH2]CC(=O)OC + [CH2]CCBr	89.7
C-C	[CH2]CCC(=O)OC + [CH2]CBr	87.7
C-O	methyl radical, [CH3] + [O]C(=O)CCCCCBr	87.6
C-C	[CH2]C(=O)OC + [CH2]CCCBr	86.0
C-Br	[CH2]CCCCC(=O)OC + bromine atom, [Br]	71.5

**CC(=O)c1ccc2cc(C(C)(C)C)oc2c1**

bond	radicals formed	bond dissociation enthalpy (kcal/mol)
C-H	CC(=O)c1ccc2[c]c(C(C)(C)C)oc2c1 + hydrogen atom, [H]	120.0
C-H	CC(=O)c1[c]c2oc(C(C)(C)C)cc2cc1 + hydrogen atom, [H]	114.1
C-H	CC(=O)c1c[c]c2cc(C(C)(C)C)oc2c1 + hydrogen atom, [H]	113.4
C-H	CC(=O)c1[c]cc2cc(C(C)(C)C)oc2c1 + hydrogen atom, [H]	112.2
C-C	CC(=O)c1ccc2c[c]oc2c1 + tert-butyl radical, C[C](C)C	110.6
C-H	[CH2]C(C)(C)c1cc2ccc(C(C)=O)cc2o1 + hydrogen atom, [H]	102.9
C-C	acetyl radical, C[C]=O + CC(C)(C)c1cc2cc[c]cc2o1	99.0
C-H	[CH2]C(=O)c1ccc2cc(C(C)(C)C)oc2c1 + hydrogen atom, [H]	96.7
C-C	methyl radical, [CH3] + CC(C)(C)c1cc2ccc([C]=O)cc2o1	84.6
C-C	C[C](C)c1cc2ccc(C(C)=O)cc2o1 + methyl radical, [CH3]	72.5